Conformers, calculated (gas phase, atoms numbered as in the SMILES, hydrogens last, ±0.1 kcal/mol)

C[C@H](c1ccncc1)[C@H]1CCO[C@@]2(OC(F)(F)F)CC[C@H]2C1:

conformer: shape, ΔE (kcal/mol)
1: C1-C2-C3-C4 115°; C1-C2-C9-C10 178°; O12-C13-O14-C15 48°; C13-O14-C15-F16 41°, 0.00
2: C1-C2-C3-C4 -63°; C1-C2-C9-C10 177°; O12-C13-O14-C15 54°; C13-O14-C15-F16 162°, 2.05
3: C1-C2-C3-C4 -64°; C1-C2-C9-C10 176°; O12-C13-O14-C15 -161°; C13-O14-C15-F16 -163°, 3.70
4: C1-C2-C3-C4 -33°; C1-C2-C9-C10 73°; O12-C13-O14-C15 52°; C13-O14-C15-F16 -81°, 3.98

C[C@H](c1ccncc1)[C@H]1CCO[C@@]2(OC(F)(F)F)CC[C@@H]2C1:

1: C1-C2-C3-C4 -66°; C1-C2-C9-C10 -179°; O12-C13-O14-C15 80°; C13-O14-C15-F16 88°, 0.00
2: C1-C2-C3-C4 -23°; C1-C2-C9-C10 -58°; O12-C13-O14-C15 81°; C13-O14-C15-F16 86°, 0.88
3: C1-C2-C3-C4 -47°; C1-C2-C9-C10 67°; O12-C13-O14-C15 81°; C13-O14-C15-F16 -35°, 1.22
4: C1-C2-C3-C4 161°; C1-C2-C9-C10 -58°; O12-C13-O14-C15 56°; C13-O14-C15-F16 -85°, 1.48

C[C@H](c1ccncc1)[C@@H]1CCc2ncccc21:

1: C1-C2-C3-C4 -52°; C1-C2-C9-C10 -179°, 0.00
2: C1-C2-C3-C4 -55°; C1-C2-C9-C10 -67°, 0.22
3: C1-C2-C3-C4 -71°; C1-C2-C9-C10 -55°, 0.39
4: C1-C2-C3-C4 -39°; C1-C2-C9-C10 62°, 1.34
5: C1-C2-C3-C4 -61°; C1-C2-C9-C10 -174°, 2.83

C[C@H](c1ccncc1)c1ccccc1C[C@H]1CC[C@@H](C)[C@H](Br)C1:

1: C1-C2-C3-C4 99°; C1-C2-C9-C10 18°; C13-C14-C15-C16 57°; C14-C15-C16-C17 58°; C15 on C16 equatorial; C20 on C19 axial; Br22 on C21 axial, 0.00
2: C1-C2-C3-C4 -5°; C1-C2-C9-C10 -112°; C13-C14-C15-C16 -54°; C14-C15-C16-C17 179°; C15 on C16 equatorial; C20 on C19 axial; Br22 on C21 axial, 0.54
3: C1-C2-C3-C4 -90°; C1-C2-C9-C10 20°; C13-C14-C15-C16 -84°; C14-C15-C16-C17 -66°; C15 on C16 equatorial; C20 on C19 axial; Br22 on C21 axial, 2.15

C[C@H](c1ccncc1)c1ccccc1C[C@@H]1CC[C@H](C)[C@H](Br)C1:

1: C1-C2-C3-C4 96°; C1-C2-C9-C10 17°; C13-C14-C15-C16 88°; C14-C15-C16-C17 -71°; C15 on C16 axial; C20 on C19 equatorial; Br22 on C21 axial, 0.00
2: C1-C2-C3-C4 -85°; C1-C2-C9-C10 22°; C13-C14-C15-C16 8°; C14-C15-C16-C17 -169°; C15 on C16 axial; C20 on C19 equatorial; Br22 on C21 axial, 1.09
3: C1-C2-C3-C4 -106°; C1-C2-C9-C10 38°; C13-C14-C15-C16 107°; C14-C15-C16-C17 -60°, 2.43
4: C1-C2-C3-C4 -90°; C1-C2-C9-C10 20°; C13-C14-C15-C16 -96°; C14-C15-C16-C17 -174°, 3.56

C[C@H](c1ccncc1)c1ccnc(N[C@H](N(C)C)n2cnnn2)c1:

1: C1-C2-C3-C4 -41°; C1-C2-C9-C10 -124°; N12-C13-N14-C15 161°; C13-N14-C15-N16 -161°; N14-C15-N16-C17 -66°, 0.00
2: C1-C2-C3-C4 96°; C1-C2-C9-C10 12°; N12-C13-N14-C15 -17°; C13-N14-C15-N16 -156°; N14-C15-N16-C17 -72°, 1.85
3: C1-C2-C3-C4 -74°; C1-C2-C9-C10 15°; N12-C13-N14-C15 -15°; C13-N14-C15-N16 -157°; N14-C15-N16-C17 -71°, 1.88
4: C1-C2-C3-C4 -77°; C1-C2-C9-C10 -172°; N12-C13-N14-C15 19°; C13-N14-C15-N16 -173°; N14-C15-N16-C17 -171°, 2.12
5: C1-C2-C3-C4 -22°; C1-C2-C9-C10 -77°; N12-C13-N14-C15 -159°; C13-N14-C15-N16 -85°; N14-C15-N16-C17 -61°, 2.74